Reaction energies, calculated (isolated molecules, 298.15 K, machine-learned potential, ±0.5 kcal/mol)

reaction	type	reaction enthalpy (kcal/mol)
COC(=O)CC(=N)O + [H][H] ⇌ COC(=O)CC(N)O	hydrogenation of the C=N bond	-15.8
COCC(=N)O + C ⇌ CC(=N)O + COC	exchange of groups with methane	4.2
CP(C)CC(=N)O + ClCl ⇌ CP(C)C(Cl)C(=N)O + Cl	chlorination of a saturated carbon	-24.9
CS(=O)CC(=N)O + [H][H] ⇌ CS(=O)CC(N)O	hydrogenation of the C=N bond	-13.0
C[Si](C)(C)CC(=N)O + C ⇌ CC[Si](C)(C)C + N=CO	exchange of groups with methane	11.7
Cc1ccc(CC(=N)O)cc1 + ClCl ⇌ N=C(O)Cc1ccc(CCl)cc1 + Cl	chlorination of a saturated carbon	-27.0
N#CCC(=N)O + [H][H] ⇌ N#CCC(N)O	hydrogenation of the C=N bond	-15.4
N=C(O)CC(=O)O ⇌ CC(=N)O + O=C=O	loss of carbon dioxide	-9.0